Electron affinities of radicals, computed (gas phase, 298.15 K, ±0.02 eV)

radical: anion | electron affinity (eV)
- C[N]C(NC1CSc2ccsc2C1)c1ccccc1N(C)C: C[N-]C(NC1CSc2ccsc2C1)c1ccccc1N(C)C | 1.401
- C[N]C(N)c1ncon1: C[N-]C(N)c1ncon1 | 1.486
- CNC([NH])c1ncon1: CNC([NH-])c1ncon1 | 1.581
- C[N]C(CO)C1CS1: C[N-]C(CO)C1CS1 | 1.582
- C[N]C(CO)C(O)c1nn[nH]n1: C[N-]C(CO)C(O)c1nn[nH]n1 | 1.700
- CNC([N]C1CSc2ccsc2C1)c1ccccc1N(C)C: CNC([N-]C1CSc2ccsc2C1)c1ccccc1N(C)C | 1.736
- C[N]C(N)=C(OC(=O)c1ncsn1)C(F)F: C[N-]C(N)=C(OC(=O)c1ncsn1)C(F)F | 1.987
- CNC([NH])=C(OC(=O)c1ncsn1)C(F)F: CNC([NH-])=C(OC(=O)c1ncsn1)C(F)F | 2.149
- CNC(C[O])C1CS1: CNC(C[O-])C1CS1 | 2.309
- CNC(CO)C([O])c1nn[nH]n1: CNC(CO)C([O-])c1nn[nH]n1 | 2.673
- CNC(CO)C(O)C1=N[N]N=N1: CNC(CO)C(O)c1nn[n-]n1 | 4.553